## Proton affinities of CC(=O)Nc1nc(C(=O)O)co1, calculated (gas phase, 298.15 K, machine-learned potential, ±2 kJ/mol)

ion formed	atom	proton affinity (kJ/mol)
CC(=O)Nc1[nH+]c(C(=O)O)co1	N	926
CC(=[OH+])Nc1nc(C(=O)O)co1	O	885